(BeO)2 clusters (from a machine-learned potential, ±0.5 kcal/mol), computed

isomer,shape,neighbours per atom,relative energy (kcal/mol)
A,flat,2.0,0
B,straight,1.5,52
C,flattened,2.5,128
D,flat,1.5,142
E,flat,1.5,170
F,flat,2.0,180

Isomer A (Å):
atom,x,y,z
O,0.443,-1.118,-1.003
Be,0.386,0.192,-0.326
O,-0.893,0.292,0.405
Be,-0.836,-1.018,-0.273

Neighbours:
Be: 2 with 2 O
O: 2 with 2 Be

Isomer B (Å):
O -3.047 -1.040 0.450
Be -1.878 -1.057 -0.451
O -0.762 -1.074 -1.313
Be 0.342 -1.087 -2.173

Neighbours:
Be: 1 with 2 O, 1 with 1 O
O: 1 with 1 Be, 1 with 2 Be

Isomer C (Å):
4
Be2O2
O      -0.432      0.312      1.047
Be     -1.044      0.303     -0.404
O       0.363     -0.359     -0.162
Be      1.104      0.590      0.853

Neighbours:
Be: 2 with 2 O
O: 2 with 2 Be and 1 O